**Computed acidities (gas phase, 298.15 K, machine-learned potential, ±1.9 kJ/mol)**

CCC(C)CC(C)=O

ion formed          atom  deprotonation enthalpy (kJ/mol)
CCC(C)[CH-]C(C)=O   C     1525
[CH2-]C(=O)CC(C)CC  C     1533

CCC(C)CCO

ion formed    atom  deprotonation enthalpy (kJ/mol)
CCC(C)CC[O-]  O     1569

CCC(C)CO

ion formed   atom  deprotonation enthalpy (kJ/mol)
CCC(C)C[O-]  O     1568

CCC(C)NC(C)=O

ion formed          atom  deprotonation enthalpy (kJ/mol)
CCC(C)[N-]C(C)=O    N     1501
[CH2-]C(=O)NC(C)CC  C     1579

CCC(C)S

ion formed  atom  deprotonation enthalpy (kJ/mol)
CCC(C)[S-]  S     1476

CCC(C)S(C)(=O)=O

ion formed             atom  deprotonation enthalpy (kJ/mol)
[CH2-]S(=O)(=O)C(C)CC  C     1533
CC[C-](C)S(C)(=O)=O    C     1549